Computed bond dissociation enthalpies (gas phase, 298.15 K, from a machine-learned potential, ±0.5 kcal/mol)

**FC(F)CCC(Cl)Cl**

bond: radicals formed, bond dissociation enthalpy (kcal/mol)
- C-F: [F] (fluorine atom) + F[CH]CCC(Cl)Cl, 121.0
- C-C: F[CH]F + [CH2]CC(Cl)Cl, 95.7
- C-C: [CH2]C(F)F + [CH2]C(Cl)Cl, 92.7
- C-C: [CH2]CC(F)F + Cl[CH]Cl, 87.5
- C-Cl: FC(F)CC[CH]Cl + [Cl] (chlorine atom), 79.4
- C-H: F[C](F)CCC(Cl)Cl + [H] (hydrogen atom), 101.5
- C-H: FC(F)[CH]CC(Cl)Cl + [H] (hydrogen atom), 101.6
- C-H: FC(F)C[CH]C(Cl)Cl + [H] (hydrogen atom), 99.4
- C-H: FC(F)CC[C](Cl)Cl + [H] (hydrogen atom), 95.0

**FCC(Cl)CCc1ccco1**

- C-F: [F] (fluorine atom) + [CH2]C(Cl)CCc1ccco1, 111.5
- C-C: [CH2]F + Cl[CH]CCc1ccco1, 90.1
- C-Cl: FC[CH]CCc1ccco1 + [Cl] (chlorine atom), 85.9
- C-C: FC[CH]Cl + [CH2]Cc1ccco1, 90.9
- C-C: [CH2]C(Cl)CF + [CH2]c1ccco1, 76.5
- C-C: [CH2]CC(Cl)CF + [c]1ccco1, 113.4
- C-H: F[CH]C(Cl)CCc1ccco1 + [H] (hydrogen atom), 99.1
- C-H: FC[C](Cl)CCc1ccco1 + [H] (hydrogen atom), 97.1
- C-H: FCC(Cl)[CH]Cc1ccco1 + [H] (hydrogen atom), 99.7
- C-H: FCC(Cl)C[CH]c1ccco1 + [H] (hydrogen atom), 86.1
- C-H: FCC(Cl)CCc1[c]cco1 + [H] (hydrogen atom), 120.2
- C-H: FCC(Cl)CCc1c[c]co1 + [H] (hydrogen atom), 119.8
- C-H: FCC(Cl)CCc1cc[c]o1 + [H] (hydrogen atom), 119.8

**FCCC(Cl)C(F)F**

- C-F: [F] (fluorine atom) + [CH2]CC(Cl)C(F)F, 113.4
- C-C: [CH2]F + [CH2]C(Cl)C(F)F, 92.7
- C-C: [CH2]CF + FC(F)[CH]Cl, 90.9
- C-Cl: FCC[CH]C(F)F + [Cl] (chlorine atom), 84.1
- C-C: FCC[CH]Cl + F[CH]F, 91.6
- C-F: F[CH]C(Cl)CCF + [F] (fluorine atom), 118.7
- C-H: F[CH]CC(Cl)C(F)F + [H] (hydrogen atom), 100.4
- C-H: FC[CH]C(Cl)C(F)F + [H] (hydrogen atom), 100.7
- C-H: FCC[C](Cl)C(F)F + [H] (hydrogen atom), 98.2
- C-H: FCCC(Cl)[C](F)F + [H] (hydrogen atom), 101.0